# Bond lengths and angles (calculated, isolated molecules, atoms numbered as in the SMILES, hydrogens last)

## CC(=O)C[C@@H]1COC(=O)[C@@H]1[S@@](C)=O

bond     length (Å)
C1-C2    1.499
C2=O3    1.212
C2-C4    1.519
C4-C5    1.517
C5-C6    1.523
C6-O7    1.438
O7-C8    1.349
C8=O9    1.197
C8-C10   1.522
C10-S11  1.836
S11-C12  1.789
S11=O13  1.485
C10-C5   1.530

angle       value (degrees)
C1-C2-O3    122.9
C1-C2-C4    116.4
O3-C2-C4    120.7
C2-C4-C5    111.8
C4-C5-C6    114.1
C4-C5-C10   118.4
C6-C5-C10   101.5
C5-C6-O7    105.4
C6-O7-C8    110.4
O7-C8-O9    122.6
O7-C8-C10   109.6
O9-C8-C10   127.8
C8-C10-S11  108.1
C8-C10-C5   102.3

## CC(=O)C[C@@H]1COC(=O)[C@@H]1[S@](C)=O

bond     length (Å)
C1-C2    1.503
C2=O3    1.212
C2-C4    1.514
C4-C5    1.517
C5-C6    1.528
C6-O7    1.437
O7-C8    1.345
C8=O9    1.198
C8-C10   1.520
C10-S11  1.824
S11-C12  1.789
S11=O13  1.485
C10-C5   1.532

angle       value (degrees)
C1-C2-O3    122.3
C1-C2-C4    116.3
O3-C2-C4    121.4
C2-C4-C5    113.0
C4-C5-C6    113.0
C4-C5-C10   117.1
C6-C5-C10   101.7
C5-C6-O7    105.6
C6-O7-C8    110.7
O7-C8-O9    122.9
O7-C8-C10   109.8
O9-C8-C10   127.3
C8-C10-S11  111.1
C8-C10-C5   103.1

## CC(=O)C[C@@H]1COC(=O)[C@H]1[N+](=O)[O-]

bond     length (Å)
C1-C2    1.504
C2=O3    1.211
C2-C4    1.516
C4-C5    1.516
C5-C6    1.530
C6-O7    1.441
O7-C8    1.345
C8=O9    1.190
C8-C10   1.529
C10-N11  1.489
N11=O12  1.219
N11-O13  1.220
C10-C5   1.516

angle       value (degrees)
C1-C2-O3    122.5
C1-C2-C4    116.4
O3-C2-C4    121.1
C2-C4-C5    113.2
C4-C5-C6    115.2
C4-C5-C10   113.9
C6-C5-C10   100.4
C5-C6-O7    105.8
C6-O7-C8    111.1
O7-C8-O9    124.6
O7-C8-C10   108.1
O9-C8-C10   127.3
C8-C10-N11  110.5
C8-C10-C5   103.6

## CC(=O)C[C@@H]1COC(=O)[C@@H]1c1ccc(Cl)cc1

bond      length (Å)
C1-C2     1.504
C2=O3     1.212
C2-C4     1.515
C4-C5     1.515
C5-C6     1.526
C6-O7     1.433
O7-C8     1.360
C8=O9     1.194
C8-C10    1.523
C10-C11   1.510
C11:C12   1.396
C12:C13   1.390
C13:C14   1.388
C14-Cl15  1.731
C14:C16   1.388
C16:C17   1.390
C10-C5    1.541
C17:C11   1.395

angle       value (degrees)
C1-C2-O3    122.2
C1-C2-C4    116.3
O3-C2-C4    121.5
C2-C4-C5    113.2
C4-C5-C6    112.8
C4-C5-C10   116.5
C6-C5-C10   101.9
C5-C6-O7    106.0
C6-O7-C8    110.5
O7-C8-O9    122.2
O7-C8-C10   109.9
O9-C8-C10   128.0
C8-C10-C11  111.0
C8-C10-C5   102.2

## CC(=O)C[C@@H]1COC(=O)[C@H]1c1ccc(Cl)cc1

bond      length (Å)
C1-C2     1.505
C2=O3     1.212
C2-C4     1.515
C4-C5     1.514
C5-C6     1.524
C6-O7     1.439
O7-C8     1.354
C8=O9     1.194
C8-C10    1.525
C10-C11   1.498
C11:C12   1.395
C12:C13   1.387
C13:C14   1.390
C14-Cl15  1.731
C14:C16   1.386
C16:C17   1.391
C10-C5    1.531
C17:C11   1.392

angle       value (degrees)
C1-C2-O3    122.1
C1-C2-C4    116.5
O3-C2-C4    121.3
C2-C4-C5    113.5
C4-C5-C6    115.1
C4-C5-C10   113.8
C6-C5-C10   101.0
C5-C6-O7    105.3
C6-O7-C8    110.5
O7-C8-O9    122.7
O7-C8-C10   109.1
O9-C8-C10   128.2
C8-C10-C11  114.9
C8-C10-C5   102.1

## CC(=O)C[C@@H]1COC(=O)[C@@H]1c1ccc(F)cc1

bond     length (Å)
C1-C2    1.504
C2=O3    1.212
C2-C4    1.514
C4-C5    1.514
C5-C6    1.525
C6-O7    1.434
O7-C8    1.360
C8=O9    1.194
C8-C10   1.523
C10-C11  1.510
C11:C12  1.396
C12:C13  1.390
C13:C14  1.383
C14-F15  1.342
C14:C16  1.382
C16:C17  1.390
C10-C5   1.541
C17:C11  1.396

angle       value (degrees)
C1-C2-O3    122.2
C1-C2-C4    116.3
O3-C2-C4    121.5
C2-C4-C5    113.2
C4-C5-C6    112.8
C4-C5-C10   116.6
C6-C5-C10   101.8
C5-C6-O7    105.9
C6-O7-C8    110.4
O7-C8-O9    122.1
O7-C8-C10   109.8
O9-C8-C10   128.1
C8-C10-C11  110.9
C8-C10-C5   102.1